**Conformers (calculated, isolated molecules, atoms numbered as in the SMILES, hydrogens last, machine-learned potential, ±0.004 eV)**

**NC(=O)CC(=O)/C=C/c1ccc(N)cc1**

conformer: shape | ΔE (eV)
- 1: H16-N1-C2-O3 -169°; N1-C2-C4-C5 -60°; C2-C4-C5-O6 88°; C4-C5-C7-C8 10°; C7-C8-C9-C10 -178° | 0.000
- 2: H16-N1-C2-O3 -9°; N1-C2-C4-C5 -63°; C2-C4-C5-O6 90°; C4-C5-C7-C8 10°; C7-C8-C9-C10 7° | 0.001
- 3: H16-N1-C2-O3 -166°; N1-C2-C4-C5 -37°; C2-C4-C5-O6 34°; C4-C5-C7-C8 -176°; C7-C8-C9-C10 -178°; hydrogen bond N1-H···O6 1.96 Å | 0.015
- 4: H16-N1-C2-O3 9°; N1-C2-C4-C5 33°; C2-C4-C5-O6 -28°; C4-C5-C7-C8 0°; C7-C8-C9-C10 177°; hydrogen bond N1-H···O6 1.94 Å | 0.022

**NC(=O)CC(=O)/C=C\c1ccc(N)cc1**

- 1: H16-N1-C2-O3 174°; N1-C2-C4-C5 38°; C2-C4-C5-O6 -51°; C4-C5-C7-C8 -41°; C7-C8-C9-C10 147°; hydrogen bond N1-H···O6 2.01 Å | 0.000
- 2: H16-N1-C2-O3 179°; N1-C2-C4-C5 35°; C2-C4-C5-O6 -52°; C4-C5-C7-C8 -42°; C7-C8-C9-C10 -34°; hydrogen bond N1-H···O6 2.02 Å | 0.000
- 3: H16-N1-C2-O3 4°; N1-C2-C4-C5 40°; C2-C4-C5-O6 -51°; C4-C5-C7-C8 -39°; C7-C8-C9-C10 -30°; hydrogen bond N1-H···O6 2.01 Å | 0.020
- 4: H16-N1-C2-O3 167°; N1-C2-C4-C5 46°; C2-C4-C5-O6 -51°; C4-C5-C7-C8 -37°; C7-C8-C9-C10 -29°; hydrogen bond N1-H···O6 2.02 Å | 0.021
- 5: H16-N1-C2-O3 -168°; N1-C2-C4-C5 -47°; C2-C4-C5-O6 52°; C4-C5-C7-C8 -35°; C7-C8-C9-C10 -40°; hydrogen bond N1-H···O6 2.02 Å | 0.071

**N[C@](O)(CCCO)c1ccc(C(F)(F)F)cc1**

- 1: H18-N1-C2-O3 60°; N1-C2-O3-H20 -111°; N1-C2-C4-C5 -171°; C2-C4-C5-C6 -57°; C4-C5-C6-O7 -44°; hydrogen bond O3-H···O7 1.96 Å | 0.000
- 2: H18-N1-C2-O3 54°; N1-C2-O3-H20 64°; N1-C2-C4-C5 -175°; C2-C4-C5-C6 -80°; C4-C5-C6-O7 78°; hydrogen bond O7-H···O3 1.85 Å | 0.004
- 3: H18-N1-C2-O3 55°; N1-C2-O3-H20 -54°; N1-C2-C4-C5 84°; C2-C4-C5-C6 -62°; C4-C5-C6-O7 75°; hydrogen bond N1-H···O7 2.14 Å; hydrogen bond O3-H···O7 2.08 Å | 0.022
- 4: H18-N1-C2-O3 53°; N1-C2-O3-H20 180°; N1-C2-C4-C5 162°; C2-C4-C5-C6 54°; C4-C5-C6-O7 -83°; hydrogen bond O3-H···O7 1.93 Å | 0.026
- 5: H18-N1-C2-O3 68°; N1-C2-O3-H20 -65°; N1-C2-C4-C5 -176°; C2-C4-C5-C6 -171°; C4-C5-C6-O7 63° | 0.057

**[SiH3]/C(=C\S)C1CC1**

- 1: C2-C3-S4-H12 179°; Si1-C2-C5-C6 -147° | 0.000
- 2: C2-C3-S4-H12 -3°; Si1-C2-C5-C6 -147° | 0.004

**C=C[C@H](CC(=O)O)C[C@@H](C=C)[N+](=O)[O-]**

- 1: C1-C2-C3-C4 -125°; C2-C3-C4-C5 57°; C3-C4-C5-O6 -120°; C4-C5-O7-H21 -179°; C2-C3-C8-C9 -64° | 0.000
- 2: C1-C2-C3-C4 -119°; C2-C3-C4-C5 -63°; C3-C4-C5-O6 -3°; C4-C5-O7-H21 179°; C2-C3-C8-C9 -64° | 0.020
- 3: C1-C2-C3-C4 12°; C2-C3-C4-C5 174°; C3-C4-C5-O6 114°; C4-C5-O7-H21 178°; C2-C3-C8-C9 -57° | 0.056
- 4: C1-C2-C3-C4 -109°; C2-C3-C4-C5 67°; C3-C4-C5-O6 42°; C4-C5-O7-H21 -179°; C2-C3-C8-C9 -171° | 0.066
- 5: C1-C2-C3-C4 126°; C2-C3-C4-C5 -67°; C3-C4-C5-O6 -71°; C4-C5-O7-H21 -178°; C2-C3-C8-C9 180° | 0.088

**COCC(=C=O)CCCl**

- 1: C1-O2-C3-C4 72°; O2-C3-C4-C5 -111°; C3-C4-C7-C8 -78°; C4-C7-C8-Cl9 -66° | 0.000
- 2: C1-O2-C3-C4 72°; O2-C3-C4-C5 -112°; C3-C4-C7-C8 -76°; C4-C7-C8-Cl9 179° | 0.033
- 3: C1-O2-C3-C4 -70°; O2-C3-C4-C5 125°; C3-C4-C7-C8 -51°; C4-C7-C8-Cl9 -61° | 0.045
- 4: C1-O2-C3-C4 -176°; O2-C3-C4-C5 -110°; C3-C4-C7-C8 -79°; C4-C7-C8-Cl9 177° | 0.056
- 5: C1-O2-C3-C4 -70°; O2-C3-C4-C5 115°; C3-C4-C7-C8 -78°; C4-C7-C8-Cl9 177° | 0.058